**Computed heats of reaction (gas phase, 298.15 K, ±0.8 kcal/mol)**

reaction: type; heat of reaction (kcal/mol); ΔG (kcal/mol)
- C[N+](C)([O-])CCCc1ccccc1 + C -> CCCc1ccccc1 + C[N+](C)(C)[O-]: exchange of groups with methane; 4.7; 2.0
- CC(CC(C)(C)C)CC(C)(C)C + ClCl -> CC(C)(C)CC(C)(Cl)CC(C)(C)C + Cl: chlorination of a saturated carbon; -27.8; -26.5